## Reaction enthalpies from bond strengths, computed (isolated molecules, 298.15 K, bond dissociation enthalpies in kcal/mol, ±0.5 kcal/mol)

NC(CS)CCl + BrBr -> NC(CS)C(Cl)Br + Br: ΔH -9.0 kcal/mol
  broken: C-H in NC(CS)CCl 98.6, Br-Br in BrBr 46.0
  formed: C-Br in NC(CS)C(Cl)Br 66.4, H-Br in Br 87.2